# Bonds broken and formed, computed (gas phase, 298.15 K, bond dissociation enthalpies in kcal/mol, ±0.6 kcal/mol)

CC(Br)CC(=O)O + BrBr -> O=C(O)Br + CC(Br)CBr: ΔH -1.5 kcal/mol
  broken: C-C in CC(Br)CC(=O)O 90.1, Br-Br in BrBr 46.0
  formed: C-Br in O=C(O)Br 68.8, C-Br in CC(Br)CBr 68.8

CC(C)c1cc(=O)c2ccccc2o1 + CCl -> C + CC(C)c1cc(=O)c2cccc(Cl)c2o1: ΔH -3.3 kcal/mol
  broken: H-C in CC(C)c1cc(=O)c2ccccc2o1 115.0, C-Cl in CCl 83.6
  formed: H-C in C 104.7, C-Cl in CC(C)c1cc(=O)c2cccc(Cl)c2o1 97.2